## Bond dissociation enthalpies, computed (isolated molecules, 298.15 K, ±2 kJ/mol)

### O=C(Cl)Cc1ccc([N+](=O)[O-])cc1

bond: radicals formed, bond dissociation enthalpy (kJ/mol)
C-H: O=C(Cl)Cc1c[c]c([N+](=O)[O-])cc1 + [H], 484
C-H: O=C(Cl)Cc1[c]cc([N+](=O)[O-])cc1 + [H], 475
C-C: [CH2]C(=O)Cl + O=[N+]([O-])c1cc[c]cc1, 408
C-H: O=C(Cl)[CH]c1ccc([N+](=O)[O-])cc1 + [H], 352
C-Cl: O=[C]Cc1ccc([N+](=O)[O-])cc1 + [Cl], 350
C-N: O=C(Cl)Cc1cc[c]cc1 + O=[N+][O-], 306
C-C: O=[C]Cl + [CH2]c1ccc([N+](=O)[O-])cc1, 302

### C#CCC(=O)CBr

C-H: [C]#CCC(=O)CBr + [H], 560
C-C: [C]#C + [CH2]C(=O)CBr, 492
C-H: C#CCC(=O)[CH]Br + [H], 386
C-H: C#C[CH]C(=O)CBr + [H], 353
C-C: C#CC[C]=O + [CH2]Br, 345
C-C: C#C[CH2] + O=[C]CBr, 297
C-Br: C#CCC([CH2])=O + [Br], 260

### C#CCC(=O)CC(C)C

C-H: [C]#CCC(=O)CC(C)C + [H], 560
C-C: [C]#C + [CH2]C(=O)CC(C)C, 495
C-H: C#CCC(=O)CC([CH2])C + [H], 426
C-H: C#CCC(=O)C[C](C)C + [H], 405
C-H: C#CCC(=O)[CH]C(C)C + [H], 383
C-C: C#CCC(=O)C[CH]C + [CH3], 370
C-C: C#CC[C]=O + [CH2]C(C)C, 358
C-H: C#C[CH]C(=O)CC(C)C + [H], 353
C-C: C#CCC([CH2])=O + C[CH]C, 344
C-C: C#C[CH2] + CC(C)C[C]=O, 299

### C#CCC(=O)CC(N)=O

C-H: [C]#CCC(=O)CC(N)=O + [H], 560
C-C: [C]#C + [CH2]C(=O)CC(N)=O, 491
N-H: C#CCC(=O)CC([NH])=O + [H], 477
C-N: C#CCC(=O)C[C]=O + [NH2], 419
C-H: C#CCC(=O)[CH]C(N)=O + [H], 381
C-H: C#C[CH]C(=O)CC(N)=O + [H], 350
C-C: C#CC[C]=O + [CH2]C(N)=O, 344
C-C: C#CCC([CH2])=O + N[C]=O, 341
C-C: C#C[CH2] + NC(=O)C[C]=O, 304